Tautomers, calculated (gas phase, 298.15 K, ±0.4 kcal/mol):

tautomer A	tautomer B	ΔH (A to B) (kcal/mol)	ΔG (A to B) (kcal/mol)	B at equilibrium (%)
CC(O)=NC1=C(O)OC(CO)C1	CC(=O)NC1CC(CO)OC1=O	-35.1	-36.2	>99
C=C(O)NC1CC(CO)OC1=O	CC(=O)NC1CC(CO)OC1=O	-26.4	-27.8	>99
C=C(O)NC1=C(O)OC(CO)C1	CC(=O)NC1CC(CO)OC1=O	-50.7	-51.1	>99
CC(=O)NC1=C(O)OC(CO)C1	CC(=O)NC1CC(CO)OC1=O	-20.0	-20.8	>99
O=C(C=CO)C=CCBr	O=CCC(=O)C=CCBr	3.3	1.9	4
O=CC=C(O)C=CCBr	O=CCC(=O)C=CCBr	5.6	4.2	<1
C=CCOC(O)=NC	C=CCOC(=O)NC	-19.2	-19.4	>99
O=C1CSC(Br)=N1	Oc1csc(Br)n1	0.8	1.2	12
OC=CN=C(O)OCBr	O=CCNC(=O)OCBr	-22.0	-22.6	>99
O=C(NC=CO)OCBr	O=CCNC(=O)OCBr	-6.6	-7.0	>99
O=CCN=C(O)OCBr	O=CCNC(=O)OCBr	-19.6	-20.5	>99
S=c1cc(-c2ccccc2)cc[nH]1	Sc1cc(-c2ccccc2)ccn1	-1.3	-1.8	95
CCOC(O)=C(N)F	CCOC(=O)C(N)F	-29.6	-29.3	>99
CCOC(O)C(=N)F	CCOC(=O)C(N)F	-17.6	-17.5	>99
CS(=O)C=CCC=O	CS(=O)C=CC=CO	2.3	2.6	1
CCCOC1=CC=CC(=S)C1	CCCOc1cccc(S)c1	-20.7	-20.9	>99
COc1cc(CCCN=O)c(CO)cn1	COc1cc(CCC=NO)c(CO)cn1	-16.4	-16.3	>99
C=C(O)N1CCC(C)C1	CC(=O)N1CCC(C)C1	-24.5	-24.8	>99
CSc1nc2cc(CN)ccc2[nH]1	CSc1nc2ccc(CN)cc2[nH]1	-0.3	-0.3	62